**Conformers, computed (isolated molecules, atoms numbered as in the SMILES, hydrogens last, machine-learned potential, ±0.1 kcal/mol)**

C=CC[C@@H](CO)OC(F)(F)F

| conformer | shape | relative energy (kcal/mol) |
| --- | --- | --- |
| 1 | C1-C2-C3-C4 121°; C2-C3-C4-C5 -59°; C3-C4-C5-O6 -173°; C4-C5-O6-H20 -63°; C3-C4-O7-C8 101° | 0.00 |
| 2 | C1-C2-C3-C4 118°; C2-C3-C4-C5 175°; C3-C4-C5-O6 58°; C4-C5-O6-H20 62°; C3-C4-O7-C8 131° | 0.21 |
| 3 | C1-C2-C3-C4 117°; C2-C3-C4-C5 178°; C3-C4-C5-O6 -174°; C4-C5-O6-H20 -59°; C3-C4-O7-C8 119° | 0.52 |
| 4 | C1-C2-C3-C4 -118°; C2-C3-C4-C5 61°; C3-C4-C5-O6 -75°; C4-C5-O6-H20 70°; C3-C4-O7-C8 129° | 0.80 |
| 5 | C1-C2-C3-C4 118°; C2-C3-C4-C5 174°; C3-C4-C5-O6 -64°; C4-C5-O6-H20 -176°; C3-C4-O7-C8 132° | 1.17 |

CC(=O)O[C@@H](CN)CCO

| conformer | shape | relative energy (kcal/mol) |
| --- | --- | --- |
| 1 | C1-C2-O4-C5 179°; C2-O4-C5-C6 80°; O4-C5-C6-N7 -159°; C5-C6-N7-H17 -176°; O4-C5-C8-C9 170°; hydrogen bond O10-H···N7 1.88 Å | 0.00 |
| 2 | C1-C2-O4-C5 -177°; C2-O4-C5-C6 140°; O4-C5-C6-N7 61°; C5-C6-N7-H17 -54°; O4-C5-C8-C9 64°; hydrogen bond O10-H···O3 2.00 Å | 0.01 |
| 3 | C1-C2-O4-C5 173°; C2-O4-C5-C6 146°; O4-C5-C6-N7 -60°; C5-C6-N7-H17 -60°; O4-C5-C8-C9 66° | 2.85 |
| 4 | C1-C2-O4-C5 178°; C2-O4-C5-C6 82°; O4-C5-C6-N7 -169°; C5-C6-N7-H17 76°; O4-C5-C8-C9 68° | 3.09 |
| 5 | C1-C2-O4-C5 179°; C2-O4-C5-C6 84°; O4-C5-C6-N7 66°; C5-C6-N7-H17 -179°; O4-C5-C8-C9 -175° | 3.22 |

CC(C)C[C@@H](C)[N+](=O)[O-]

| conformer | shape | relative energy (kcal/mol) |
| --- | --- | --- |
| 1 | C1-C2-C4-C5 176°; C2-C4-C5-C6 -176°; C4-C5-N7-O8 116° | 0.00 |
| 2 | C1-C2-C4-C5 57°; C2-C4-C5-C6 61°; C4-C5-N7-O8 -80° | 1.10 |
| 3 | C1-C2-C4-C5 -56°; C2-C4-C5-C6 172°; C4-C5-N7-O8 -56° | 1.73 |
| 4 | C1-C2-C4-C5 175°; C2-C4-C5-C6 -48°; C4-C5-N7-O8 53° | 2.14 |
| 5 | C1-C2-C4-C5 178°; C2-C4-C5-C6 98°; C4-C5-N7-O8 118° | 3.00 |

CC(=O)O[C@@H](Cl)CCC(N)=O

| conformer | shape | relative energy (kcal/mol) |
| --- | --- | --- |
| 1 | C1-C2-O4-C5 -178°; C2-O4-C5-Cl6 82°; O4-C5-C7-C8 179°; C5-C7-C8-C9 -65°; C7-C8-C9-N10 161° | 0.00 |
| 2 | C1-C2-O4-C5 -177°; C2-O4-C5-Cl6 83°; O4-C5-C7-C8 -58°; C5-C7-C8-C9 177°; C7-C8-C9-N10 178° | 0.88 |
| 3 | C1-C2-O4-C5 -174°; C2-O4-C5-Cl6 133°; O4-C5-C7-C8 68°; C5-C7-C8-C9 67°; C7-C8-C9-N10 -157° | 1.12 |
| 4 | C1-C2-O4-C5 173°; C2-O4-C5-Cl6 95°; O4-C5-C7-C8 63°; C5-C7-C8-C9 -69°; C7-C8-C9-N10 -67° | 1.27 |
| 5 | C1-C2-O4-C5 172°; C2-O4-C5-Cl6 91°; O4-C5-C7-C8 55°; C5-C7-C8-C9 51°; C7-C8-C9-N10 84° | 1.74 |

Cl[C@@H]1CNCOC1

| conformer | shape | relative energy (kcal/mol) |
| --- | --- | --- |
| 1 | Cl1 on C2 equatorial | 0.00 |
| 2 | Cl1 on C2 axial | 0.86 |
| 3 | differs in other angles | 7.04 |

Nc1ccc([C@@H](C[SiH3])N=O)cc1

| conformer | shape | relative energy (kcal/mol) |
| --- | --- | --- |
| 1 | H13-N1-C2-C3 26°; C4-C5-C6-C7 122°; C5-C6-C7-Si8 -59°; C5-C6-N9-O10 124° | 0.00 |
| 2 | H13-N1-C2-C3 157°; C4-C5-C6-C7 -61°; C5-C6-C7-Si8 -60°; C5-C6-N9-O10 -115° | 0.36 |
| 3 | H13-N1-C2-C3 26°; C4-C5-C6-C7 127°; C5-C6-C7-Si8 -173°; C5-C6-N9-O10 118° | 1.58 |
| 4 | H13-N1-C2-C3 -157°; C4-C5-C6-C7 -57°; C5-C6-C7-Si8 -169°; C5-C6-N9-O10 -110° | 1.82 |
| 5 | H13-N1-C2-C3 -27°; C4-C5-C6-C7 88°; C5-C6-C7-Si8 50°; C5-C6-N9-O10 -130° | 2.22 |